# Effects of one substituent, calculated (isolated molecules, 298.15 K, from a machine-learned potential, ±2 kJ/mol)

## Bond dissociation enthalpy

substituent	molecule	product	bond dissociation enthalpy (kJ/mol)
isopropyl	CC(C)CCc1cccc(C(F)(F)F)c1	CC(C)CCc1[c]ccc(C(F)(F)F)c1 + [H]	472.1
methoxycarbonyl	COC(=O)CCc1cccc(C(F)(F)F)c1	COC(=O)CCc1[c]ccc(C(F)(F)F)c1 + [H]	472.3
cyclopropyl	FC(F)(F)c1cccc(CCC2CC2)c1	FC(F)(F)c1cc[c]c(CCC2CC2)c1 + [H]	472.2
aminomethyl	NCCCc1cccc(C(F)(F)F)c1	NCCCc1[c]ccc(C(F)(F)F)c1 + [H]	471.7
dimethylamino	CN(C)CCc1cccc(C(F)(F)F)c1	CN(C)CCc1[c]ccc(C(F)(F)F)c1 + [H]	472.0
formyl	O=CCCc1cccc(C(F)(F)F)c1	O=CCCc1[c]ccc(C(F)(F)F)c1 + [H]	472.5
chloro	FC(F)(F)c1cccc(CCCl)c1	FC(F)(F)c1cc[c]c(CCCl)c1 + [H]	473.2
hydroxymethyl	OCCCc1cccc(C(F)(F)F)c1	OCCCc1[c]ccc(C(F)(F)F)c1 + [H]	471.9
bromo	FC(F)(F)c1cccc(CCBr)c1	FC(F)(F)c1cc[c]c(CCBr)c1 + [H]	473.4
phenyl	FC(F)(F)c1cccc(CCc2ccccc2)c1	FC(F)(F)c1cc[c]c(CCc2ccccc2)c1 + [H]	472.0
mercapto	FC(F)(F)c1cccc(CCS)c1	FC(F)(F)c1cc[c]c(CCS)c1 + [H]	472.5
cyano	N#CCCc1cccc(C(F)(F)F)c1	N#CCCc1[c]ccc(C(F)(F)F)c1 + [H]	474.3

## Deprotonation enthalpy

substituent	molecule	product	deprotonation enthalpy (kJ/mol)
formyl	CC(=O)OC(N)C(=O)NCC=O	CC(=O)OC(N)C(=O)[N-]CC=O	1449.2
methylthio	CSCNC(=O)C(N)OC(C)=O	CSC[N-]C(=O)C(N)OC(C)=O	1446.8
dimethylamino	CC(=O)OC(N)C(=O)NCN(C)C	CC(=O)OC(N)C(=O)[N-]CN(C)C	1469.4
hydroxy	CC(=O)OC(N)C(=O)NCO	CC(=O)OC(N)C(=O)[N-]CO	1441.9
amino	CC(=O)OC(N)C(=O)NCN	CC(=O)OC(N)C(=O)[N-]CN	1463.0
methylsulfonyl	CC(=O)OC(N)C(=O)NCS(C)(=O)=O	CC(=O)OC(N)C(=O)[N-]CS(C)(=O)=O	1409.5
acetamido	CC(=O)NCNC(=O)C(N)OC(C)=O	CC(=O)NC[N-]C(=O)C(N)OC(C)=O	1438.0
nitro	CC(=O)OC(N)C(=O)NC[N+](=O)[O-]	CC(=O)OC(N)C(=O)[N-]C[N+](=O)[O-]	1418.5
cyano	CC(=O)OC(N)C(=O)NCC#N	CC(=O)OC(N)C(=O)[N-]CC#N	1426.9
hydroxymethyl	CC(=O)OC(N)C(=O)NCCO	CC(=O)OC(N)C(=O)[N-]CCO	1442.5
chloro	CC(=O)OC(N)C(=O)NCCl	CC(=O)OC(N)C(=O)[N-]CCl	1434.4
mercapto	CC(=O)OC(N)C(=O)NCS	CC(=O)OC(N)C(=O)[N-]CS	1436.2